Bonds broken and formed, calculated (gas phase, 298.15 K, bond dissociation enthalpies in kJ/mol, ±2 kJ/mol)

C=CCC(Cl)CO + ClCl → C=CC(Cl)C(Cl)CO + Cl; broken C-H in C=CCC(Cl)CO 359.3, Cl-Cl in ClCl 242.0; formed C-Cl in C=CC(Cl)C(Cl)CO 286.2, H-Cl in Cl 431.1; ΔH 601.3 - 717.3 = -116.0 kJ/mol

CC(C)C(Cl)CO + C → CC(C)(C)C(Cl)CO + [H][H]; broken C-H in CC(C)C(Cl)CO 396.3, C-H in C 438.0; formed C-C in CC(C)(C)C(Cl)CO 351.8, H-H in [H][H] 435.4; ΔH 834.3 - 787.2 = 47.1 kJ/mol

O=[N+]([O-])C(Cl)CO + OO → O=[N+]([O-])C(Cl)C(O)O + O; broken C-H in O=[N+]([O-])C(Cl)CO 387.8, O-O in OO 209.5; formed C-O in O=[N+]([O-])C(Cl)C(O)O 395.9, H-O in O 496.4; ΔH 597.3 - 892.3 = -295.0 kJ/mol